Calculated conformers (gas phase, atoms numbered as in the SMILES, hydrogens last, ±0.1 kcal/mol)

**C=C[C@@H](CN)OC(=O)CBr**

| conformer | shape | ΔE (kcal/mol) |
| --- | --- | --- |
| 1 | C1-C2-C3-C4 130°; C2-C3-C4-N5 -179°; C3-C4-N5-H17 174°; C2-C3-O6-C7 82°; C3-O6-C7-O8 5° | 0.00 |
| 2 | C1-C2-C3-C4 110°; C2-C3-C4-N5 -68°; C3-C4-N5-H17 54°; C2-C3-O6-C7 157°; C3-O6-C7-O8 -4° | 0.11 |
| 3 | C1-C2-C3-C4 22°; C2-C3-C4-N5 62°; C3-C4-N5-H17 64°; C2-C3-O6-C7 154°; C3-O6-C7-O8 -7° | 0.50 |
| 4 | C1-C2-C3-C4 120°; C2-C3-C4-N5 -67°; C3-C4-N5-H17 -176°; C2-C3-O6-C7 82°; C3-O6-C7-O8 6° | 0.53 |
| 5 | C1-C2-C3-C4 110°; C2-C3-C4-N5 -67°; C3-C4-N5-H17 54°; C2-C3-O6-C7 155°; C3-O6-C7-O8 0° | 0.92 |

**C=C[C@@H](CN)OC(=O)CC#N**

| conformer | shape | ΔE (kcal/mol) |
| --- | --- | --- |
| 1 | C1-C2-C3-C4 128°; C2-C3-C4-N5 179°; C3-C4-N5-H18 171°; C2-C3-O6-C7 88°; C3-O6-C7-O8 -2° | 0.00 |
| 2 | C1-C2-C3-C4 -120°; C2-C3-C4-N5 176°; C3-C4-N5-H18 -176°; C2-C3-O6-C7 145°; C3-O6-C7-O8 -13° | 1.22 |
| 3 | C1-C2-C3-C4 128°; C2-C3-C4-N5 -178°; C3-C4-N5-H18 -70°; C2-C3-O6-C7 83°; C3-O6-C7-O8 3° | 1.25 |
| 4 | C1-C2-C3-C4 114°; C2-C3-C4-N5 59°; C3-C4-N5-H18 57°; C2-C3-O6-C7 152°; C3-O6-C7-O8 -4° | 1.32 |
| 5 | C1-C2-C3-C4 110°; C2-C3-C4-N5 -68°; C3-C4-N5-H18 54°; C2-C3-O6-C7 155°; C3-O6-C7-O8 0° | 1.43 |

**C=C[C@@H](CN)OC(=O)CC1CC1**

| conformer | shape | ΔE (kcal/mol) |
| --- | --- | --- |
| 1 | C1-C2-C3-C4 128°; C2-C3-C4-N5 -178°; C3-C4-N5-H19 -66°; C2-C3-O6-C7 83°; C3-O6-C7-O8 3° | 0.00 |
| 2 | C1-C2-C3-C4 129°; C2-C3-C4-N5 -178°; C3-C4-N5-H19 -66°; C2-C3-O6-C7 84°; C3-O6-C7-O8 3° | 0.05 |
| 3 | C1-C2-C3-C4 -120°; C2-C3-C4-N5 62°; C3-C4-N5-H19 -56°; C2-C3-O6-C7 147°; C3-O6-C7-O8 0° | 0.08 |
| 4 | C1-C2-C3-C4 113°; C2-C3-C4-N5 172°; C3-C4-N5-H19 59°; C2-C3-O6-C7 146°; C3-O6-C7-O8 -7° | 0.55 |
| 5 | C1-C2-C3-C4 108°; C2-C3-C4-N5 -65°; C3-C4-N5-H19 -170°; C2-C3-O6-C7 156°; C3-O6-C7-O8 0° | 0.64 |

**C=C[C@@H](CN)OC(=O)CC1CCC1**

| conformer | shape | ΔE (kcal/mol) |
| --- | --- | --- |
| 1 | C1-C2-C3-C4 -117°; C2-C3-C4-N5 62°; C3-C4-N5-H20 -57°; C2-C3-O6-C7 152°; C3-O6-C7-O8 0° | 0.00 |
| 2 | C1-C2-C3-C4 113°; C2-C3-C4-N5 176°; C3-C4-N5-H20 54°; C2-C3-O6-C7 136°; C3-O6-C7-O8 1° | 0.38 |
| 3 | C1-C2-C3-C4 -121°; C2-C3-C4-N5 -180°; C3-C4-N5-H20 53°; C2-C3-O6-C7 129°; C3-O6-C7-O8 2° | 0.40 |
| 4 | C1-C2-C3-C4 108°; C2-C3-C4-N5 -66°; C3-C4-N5-H20 -172°; C2-C3-O6-C7 154°; C3-O6-C7-O8 1° | 0.79 |
| 5 | C1-C2-C3-C4 108°; C2-C3-C4-N5 -66°; C3-C4-N5-H20 -171°; C2-C3-O6-C7 156°; C3-O6-C7-O8 1° | 0.84 |

**C=C[C@@H](CN)OC(=O)CCC#N**

| conformer | shape | ΔE (kcal/mol) |
| --- | --- | --- |
| 1 | C1-C2-C3-C4 113°; C2-C3-C4-N5 172°; C3-C4-N5-H19 64°; C2-C3-O6-C7 145°; C3-O6-C7-O8 -9° | 0.00 |
| 2 | C1-C2-C3-C4 108°; C2-C3-C4-N5 -66°; C3-C4-N5-H19 -170°; C2-C3-O6-C7 155°; C3-O6-C7-O8 1° | 0.46 |
| 3 | C1-C2-C3-C4 -116°; C2-C3-C4-N5 61°; C3-C4-N5-H19 -52°; C2-C3-O6-C7 153°; C3-O6-C7-O8 1° | 0.46 |
| 4 | C1-C2-C3-C4 110°; C2-C3-C4-N5 -68°; C3-C4-N5-H19 54°; C2-C3-O6-C7 156°; C3-O6-C7-O8 0° | 0.57 |
| 5 | C1-C2-C3-C4 116°; C2-C3-C4-N5 172°; C3-C4-N5-H19 61°; C2-C3-O6-C7 146°; C3-O6-C7-O8 -8° | 0.57 |

**C=C[C@@H](CN)OC(=O)Cc1ccco1**

| conformer | shape | ΔE (kcal/mol) |
| --- | --- | --- |
| 1 | C1-C2-C3-C4 123°; C2-C3-C4-N5 60°; C3-C4-N5-H21 -176°; C2-C3-O6-C7 154°; C3-O6-C7-O8 -9° | 0.00 |
| 2 | C1-C2-C3-C4 5°; C2-C3-C4-N5 -178°; C3-C4-N5-H21 179°; C2-C3-O6-C7 82°; C3-O6-C7-O8 -4° | 0.18 |
| 3 | C1-C2-C3-C4 124°; C2-C3-C4-N5 179°; C3-C4-N5-H21 -55°; C2-C3-O6-C7 84°; C3-O6-C7-O8 7° | 0.21 |
| 4 | C1-C2-C3-C4 106°; C2-C3-C4-N5 -66°; C3-C4-N5-H21 -171°; C2-C3-O6-C7 156°; C3-O6-C7-O8 -4° | 0.62 |
| 5 | C1-C2-C3-C4 108°; C2-C3-C4-N5 -68°; C3-C4-N5-H21 -65°; C2-C3-O6-C7 155°; C3-O6-C7-O8 2° | 0.75 |